**Computed electron affinities of radicals (gas phase, 298.15 K, ±2 kJ/mol)**

radical	anion	electron affinity (kJ/mol)
COC(=O)[C](CO)N(C)c1nnsn1	COC(=O)[C-](CO)N(C)c1nnsn1	220.4
COC(=O)C(C[O])N(C)c1nnsn1	COC(=O)C(C[O-])N(C)c1nnsn1	256.8